# Reaction energies (calculated, gas phase, 298.15 K, ±0.6 kcal/mol)

reaction,heat of reaction (kcal/mol)
CC(C)(C)CSCO + OO -> CC(C)(C)CS(=O)CO + O,-51.7